Interaction energies, calculated (isolated molecules, molecules kept rigid in the shapes that they have in contact, zero with the same shapes far apart, ±0.4 kJ/mol)

N (ammonia) and Cc1ccccc1 (toluene), N···C:

distance (Å)  energy (kJ/mol)
2.91          -5
3.11          -11
3.31          -13
3.51          -12
3.71          -11
4.01          -8
4.31          -6
4.81          -4
5.31          -2
6.31          -1
7.31          0
9.31          0

CO[C@@H]1N[C@@H]1Br and c1ccsc1 (thiophene), Br···C:

distance (Å)  energy (kJ/mol)
3.57          -10
3.77          -16
3.97          -18
4.17          -17
4.37          -15
4.67          -12
4.97          -9
5.47          -5
5.97          -3
6.97          -1
7.97          0
9.97          0

C=C(C)[C@@H](C)O and CN(C)C (trimethylamine), H···N:

distance (Å)  energy (kJ/mol)
1.46          -12
1.66          -36
1.86          -41
2.06          -38
2.26          -33
2.56          -24
2.86          -18
3.36          -10
3.86          -6
4.86          -2
5.86          -1
7.86          0

CO[SiH2]CO and O=c1cc[nH]c(=O)[nH]1 (uracil), O···H:

distance (Å)  energy (kJ/mol)
1.43          -16
1.63          -40
1.83          -46
2.03          -43
2.23          -37
2.53          -29
2.83          -21
3.33          -13
3.83          -8
4.83          -4
5.83          -2
7.83          -1

CC(=O)[O-] (acetate) and CC(N)=O (acetamide), O···H:

distance (Å)  energy (kJ/mol)
1.34          -78
1.54          -109
1.74          -115
1.94          -112
2.14          -103
2.44          -89
2.74          -76
3.24          -59
3.74          -47
4.74          -31
5.74          -22
7.74          -12

CC(=O)/C=C/P and c1ccccc1 (benzene), C···C:

distance (Å)  energy (kJ/mol)
2.90          -10
3.10          -17
3.30          -19
3.50          -18
3.70          -16
4.00          -12
4.30          -9
4.80          -6
5.30          -4
6.30          -2
7.30          -1
9.30          0